## Electron affinities of radicals, computed (gas phase, 298.15 K, ±2 kJ/mol)

radical,anion,electron affinity (kJ/mol)
N#C[C](Br)Cc1ccc(N)cc1,N#C[C-](Br)Cc1ccc(N)cc1,189.6
N#CC(Br)Cc1ccc([NH])cc1,N#CC(Br)Cc1ccc([NH-])cc1,202.4